## Bond strengths, computed (gas phase, 298.15 K, some bonds left out, ±0.5 kcal/mol)

### CN(C)CC(=O)OCc1cccs1

bond	radicals formed	bond dissociation enthalpy (kcal/mol)
C-H	CN(C)CC(=O)OCc1cc[c]s1 + hydrogen atom, [H]	117.4
C-H	CN(C)CC(=O)OCc1c[c]cs1 + hydrogen atom, [H]	115.5
C-H	CN(C)CC(=O)OCc1[c]ccs1 + hydrogen atom, [H]	115.5
C-C	[CH2]OC(=O)CN(C)C + [c]1cccs1	107.0
C-O	CN(C)C[C]=O + [O]Cc1cccs1	99.0
C-H	[CH2]N(C)CC(=O)OCc1cccs1 + hydrogen atom, [H]	92.7
C-H	CN(C)CC(=O)O[CH]c1cccs1 + hydrogen atom, [H]	86.3
C-C	[CH2]N(C)C + O=[C]OCc1cccs1	83.7
C-H	CN(C)[CH]C(=O)OCc1cccs1 + hydrogen atom, [H]	81.8
C-N	methyl radical, [CH3] + C[N]CC(=O)OCc1cccs1	80.1
C-N	C[N]C + [CH2]C(=O)OCc1cccs1	74.5

### CC(=O)NCNS(=O)(=O)c1cccc(C(C)C)c1

bond	radicals formed	bond dissociation enthalpy (kcal/mol)
C-H	CC(=O)NCNS(=O)(=O)c1[c]ccc(C(C)C)c1 + hydrogen atom, [H]	115.0
C-H	CC(=O)NCNS(=O)(=O)c1[c]c(C(C)C)ccc1 + hydrogen atom, [H]	113.6
C-H	CC(=O)NCNS(=O)(=O)c1c[c]cc(C(C)C)c1 + hydrogen atom, [H]	112.8
C-H	CC(=O)NCNS(=O)(=O)c1cc[c]c(C(C)C)c1 + hydrogen atom, [H]	112.1
N-H	CC(=O)[N]CNS(=O)(=O)c1cccc(C(C)C)c1 + hydrogen atom, [H]	109.2
N-H	CC(=O)NC[N]S(=O)(=O)c1cccc(C(C)C)c1 + hydrogen atom, [H]	107.0
C-C	CC(=O)NCNS(=O)(=O)c1c[c]ccc1 + isopropyl radical, C[CH]C	102.5
C-H	[CH2]C(C)c1cccc(S(=O)(=O)NCNC(C)=O)c1 + hydrogen atom, [H]	101.4
C-N	acetyl radical, C[C]=O + CC(C)c1cccc(S(=O)(=O)NC[NH])c1	101.3
C-H	[CH2]C(=O)NCNS(=O)(=O)c1cccc(C(C)C)c1 + hydrogen atom, [H]	98.8
C-N	CC([NH])=O + [CH2]NS(=O)(=O)c1cccc(C(C)C)c1	96.8
C-H	CC(=O)N[CH]NS(=O)(=O)c1cccc(C(C)C)c1 + hydrogen atom, [H]	94.9
C-N	[CH2]NC(C)=O + CC(C)c1cccc(S([NH])(=O)=O)c1	91.2
C-C	methyl radical, [CH3] + CC(C)c1cccc(S(=O)(=O)NCN[C]=O)c1	91.2
C-S	CC(=O)NCN[S](=O)=O + CC(C)c1c[c]ccc1	87.3
C-H	C[C](C)c1cccc(S(=O)(=O)NCNC(C)=O)c1 + hydrogen atom, [H]	86.4
N-S	CC(=O)NC[NH] + CC(C)c1cccc([S](=O)=O)c1	78.1
C-C	C[CH]c1cccc(S(=O)(=O)NCNC(C)=O)c1 + methyl radical, [CH3]	76.6

### COC(=O)C(C)F

bond	radicals formed	bond dissociation enthalpy (kcal/mol)
C-F	C[CH]C(=O)OC + fluorine atom, [F]	103.8
C-H	[CH2]C(F)C(=O)OC + hydrogen atom, [H]	103.3
C-H	[CH2]OC(=O)C(C)F + hydrogen atom, [H]	99.8
C-O	methoxy radical, C[O] + CC(F)[C]=O	99.0
C-H	COC(=O)[C](C)F + hydrogen atom, [H]	90.3
C-C	CO[C]=O + C[CH]F	89.9
C-O	methyl radical, [CH3] + CC(F)C([O])=O	88.8
C-C	COC(=O)[CH]F + methyl radical, [CH3]	86.0

### COC(=O)c1ccccc1CCc1ccccc1

bond	radicals formed	bond dissociation enthalpy (kcal/mol)
C-H	COC(=O)c1c[c]ccc1CCc1ccccc1 + hydrogen atom, [H]	113.1
C-H	COC(=O)c1ccc[c]c1CCc1ccccc1 + hydrogen atom, [H]	112.9
C-H	COC(=O)c1[c]cccc1CCc1ccccc1 + hydrogen atom, [H]	112.9
C-H	COC(=O)c1ccccc1CCc1cc[c]cc1 + hydrogen atom, [H]	112.8
C-H	COC(=O)c1cc[c]cc1CCc1ccccc1 + hydrogen atom, [H]	112.6
C-H	COC(=O)c1ccccc1CCc1c[c]ccc1 + hydrogen atom, [H]	112.3
C-H	COC(=O)c1ccccc1CCc1[c]cccc1 + hydrogen atom, [H]	112.3
C-C	CO[C]=O + [c]1ccccc1CCc1ccccc1	106.0
C-C	[CH2]Cc1ccccc1C(=O)OC + phenyl radical, [c]1ccccc1	104.5
C-C	COC(=O)c1[c]cccc1 + [CH2]Cc1ccccc1	103.5
C-O	methoxy radical, C[O] + O=[C]c1ccccc1CCc1ccccc1	98.6
C-H	COC(=O)c1ccccc1[CH]Cc1ccccc1 + hydrogen atom, [H]	90.1
C-H	COC(=O)c1ccccc1C[CH]c1ccccc1 + hydrogen atom, [H]	89.6
C-O	methyl radical, [CH3] + [O]C(=O)c1ccccc1CCc1ccccc1	86.2
C-C	[CH2]c1ccccc1C(=O)OC + benzyl radical, [CH2]c1ccccc1	66.8

### COc1ccncc1C#N

bond	radicals formed	bond dissociation enthalpy (kcal/mol)
C-C	COc1[c]cncc1 + [C]#N	132.7
C-H	COc1[c]cncc1C#N + hydrogen atom, [H]	113.9
C-H	COc1ccn[c]c1C#N + hydrogen atom, [H]	109.0
C-H	COc1c[c]ncc1C#N + hydrogen atom, [H]	107.7
C-O	methoxy radical, C[O] + N#Cc1[c]ccnc1	104.9
C-H	[CH2]Oc1ccncc1C#N + hydrogen atom, [H]	99.4
C-O	methyl radical, [CH3] + N#Cc1cnccc1[O]	73.8

### CCc1cccc(C(N)=O)c1

bond	radicals formed	bond dissociation enthalpy (kcal/mol)
C-H	CCc1[c]ccc(C(N)=O)c1 + hydrogen atom, [H]	112.7
C-H	CCc1c[c]cc(C(N)=O)c1 + hydrogen atom, [H]	112.7
C-H	CCc1cc[c]c(C(N)=O)c1 + hydrogen atom, [H]	111.0
C-H	CCc1[c]c(C(N)=O)ccc1 + hydrogen atom, [H]	110.8
N-H	CCc1cccc(C([NH])=O)c1 + hydrogen atom, [H]	110.4
C-C	ethyl radical, [CH2]C + NC(=O)c1c[c]ccc1	102.6
C-H	[CH2]Cc1cccc(C(N)=O)c1 + hydrogen atom, [H]	101.9
C-C	CCc1c[c]ccc1 + N[C]=O	100.5
C-N	CCc1cccc([C]=O)c1 + amino radical, [NH2]	97.9
C-H	C[CH]c1cccc(C(N)=O)c1 + hydrogen atom, [H]	87.5
C-C	methyl radical, [CH3] + [CH2]c1cccc(C(N)=O)c1	77.9

### C=CN1CC1

bond	radicals formed	bond dissociation enthalpy (kcal/mol)
C-H	[CH]=CN1CC1 + hydrogen atom, [H]	113.8
C-H	C=[C]N1CC1 + hydrogen atom, [H]	104.3
C-H	C=CN1[CH]C1 + hydrogen atom, [H]	102.8
C-N	vinyl radical, [CH]=C + C1C[N]1	90.5